Distorted molecules: calculated forces (eV/Å, ±0.009) and positions (Å); atoms in the order of the SMILES, hydrogens last

## O=C1NC(=O)[C@H](c2ccc(F)cc2)[C@H]1CO

Energy above the relaxed shape: 9.078 eV

| atom | Fx (eV/Å) | Fy (eV/Å) | Fz (eV/Å) | x (Å) | y (Å) | z (Å) |
| --- | --- | --- | --- | --- | --- | --- |
| O1 | -2.476 | 6.579 | 0.530 | 0.901 | -3.248 | -2.181 |
| C2 | -2.095 | -6.091 | 0.374 | 0.447 | -2.041 | -1.857 |
| N3 | 7.361 | -15.008 | -13.843 | -0.915 | -1.422 | -2.159 |
| C4 | -8.430 | 9.883 | -3.516 | -1.320 | -0.477 | -1.565 |
| O5 | 2.116 | -0.735 | 3.636 | -2.210 | 0.231 | -2.227 |
| C6 | 3.063 | 4.399 | 9.561 | -0.639 | -0.533 | -0.406 |
| C7 | 2.357 | 0.321 | -8.420 | -0.514 | 0.906 | 0.435 |
| C8 | -1.047 | -1.125 | 4.490 | -0.641 | 1.148 | 1.712 |
| C9 | -3.420 | -5.554 | 2.570 | -0.180 | 2.384 | 2.356 |
| C10 | 3.628 | 8.389 | -0.145 | 0.134 | 3.238 | 1.487 |
| F11 | -1.013 | -3.070 | -1.184 | 0.565 | 4.620 | 2.035 |
| C12 | 0.910 | 0.995 | -5.488 | 0.354 | 3.167 | 0.149 |
| C13 | -0.912 | -0.906 | 6.036 | 0.013 | 2.014 | -0.562 |
| C14 | -7.004 | -3.912 | 4.143 | 0.792 | -1.311 | -0.650 |
| C15 | -6.862 | 6.978 | 0.339 | 1.018 | -2.292 | 0.633 |
| O16 | -0.231 | -2.609 | -1.795 | -0.015 | -3.141 | 0.879 |
| H17 | -0.374 | 1.805 | 4.294 | -1.110 | -1.756 | -3.291 |
| H18 | 0.441 | -1.647 | -0.301 | -1.325 | -0.892 | 0.369 |
| H19 | 1.333 | 1.273 | -1.031 | -1.188 | 0.364 | 2.373 |
| H20 | 0.376 | 0.441 | -0.282 | -0.368 | 2.475 | 3.419 |
| H21 | -1.266 | -1.985 | 1.901 | 0.823 | 4.078 | -0.471 |
| H22 | 0.180 | -0.079 | -1.020 | 0.053 | 1.854 | -1.599 |
| H23 | 5.483 | 4.875 | -0.809 | 1.491 | -0.737 | -0.941 |
| H24 | 0.073 | 0.117 | -0.122 | 1.068 | -1.619 | 1.492 |
| H25 | 8.565 | -4.508 | -1.183 | 1.848 | -2.658 | 0.506 |
| H26 | -0.757 | 1.173 | 1.261 | 0.145 | -3.902 | 0.242 |

## COC(=O)CC(=O)/C=C(/O)OC(C)=O

Energy above the relaxed shape: 0.388 eV

| atom | Fx (eV/Å) | Fy (eV/Å) | Fz (eV/Å) | x (Å) | y (Å) | z (Å) |
| --- | --- | --- | --- | --- | --- | --- |
| C1 | 1.055 | 0.757 | -0.218 | -1.313 | -0.936 | 2.724 |
| O2 | 0.069 | -0.327 | 1.126 | -0.789 | -1.527 | 1.503 |
| C3 | -0.915 | 1.380 | -0.340 | -1.192 | -0.978 | 0.377 |
| O4 | 0.624 | -0.900 | -0.121 | -1.945 | -0.013 | 0.342 |
| C5 | 0.026 | 0.465 | 0.288 | -0.626 | -1.690 | -0.829 |
| C6 | 0.238 | 1.470 | -0.280 | 0.812 | -2.138 | -0.607 |
| O7 | 0.524 | -0.830 | 0.163 | 1.048 | -3.314 | -0.582 |
| C8 | -1.194 | -4.931 | 0.410 | 1.925 | -1.117 | -0.451 |
| C9 | 0.606 | 5.046 | -0.190 | 1.866 | 0.144 | -0.629 |
| O10 | 0.453 | -0.891 | -0.103 | 2.938 | 0.952 | -0.545 |
| O11 | -1.085 | 0.529 | -0.379 | 0.720 | 0.798 | -1.001 |
| C12 | 1.019 | 0.090 | 1.503 | 0.465 | 2.125 | -0.710 |
| C13 | -0.075 | -2.259 | -0.873 | -0.847 | 2.571 | -1.248 |
| O14 | -0.889 | -0.764 | -0.989 | 1.221 | 2.807 | -0.026 |
| H15 | 0.062 | 0.326 | -0.460 | -0.929 | -1.538 | 3.557 |
| H16 | 0.031 | -0.985 | 0.098 | -1.017 | 0.140 | 2.772 |
| H17 | -0.928 | -0.212 | -0.152 | -2.374 | -0.947 | 2.724 |
| H18 | -0.008 | -0.166 | -0.128 | -1.222 | -2.583 | -0.977 |
| H19 | -0.037 | -0.096 | 0.050 | -0.714 | -1.021 | -1.683 |
| H20 | 0.380 | 0.014 | 0.020 | 2.855 | -1.562 | -0.169 |
| H21 | -0.235 | 0.241 | 0.093 | 2.657 | 1.824 | -0.242 |
| H22 | -0.228 | 0.042 | 0.239 | -0.785 | 2.448 | -2.339 |
| H23 | -0.177 | 1.585 | 0.484 | -1.025 | 3.568 | -1.014 |
| H24 | 0.685 | 0.418 | -0.241 | -1.660 | 1.907 | -0.873 |

## C=C(C)CSC[SiH3]

Energy above the relaxed shape: 3.714 eV

| atom | Fx (eV/Å) | Fy (eV/Å) | Fz (eV/Å) | x (Å) | y (Å) | z (Å) |
| --- | --- | --- | --- | --- | --- | --- |
| C1 | 9.566 | -4.183 | 3.324 | -0.168 | 0.993 | -2.075 |
| C2 | -5.255 | 3.169 | 2.479 | 0.937 | 0.723 | -1.234 |
| C3 | 0.347 | 8.121 | -4.980 | 2.179 | -0.102 | -1.384 |
| C4 | 8.412 | -1.428 | -1.392 | 0.574 | 1.384 | 0.205 |
| S5 | -2.417 | -0.118 | 0.218 | 0.526 | 0.143 | 1.441 |
| C6 | 0.660 | -0.598 | 2.440 | -1.169 | -0.427 | 0.947 |
| Si7 | 2.212 | 0.014 | 0.584 | -1.787 | -1.703 | 2.125 |
| H8 | -0.043 | -1.935 | -5.394 | 0.076 | 0.568 | -2.915 |
| H9 | -5.776 | 4.130 | 1.595 | -0.923 | 1.527 | -1.911 |
| H10 | 0.513 | -4.883 | 4.321 | 2.208 | -0.743 | -0.678 |
| H11 | 1.009 | -0.967 | 0.118 | 2.059 | -0.370 | -2.431 |
| H12 | -2.171 | -2.334 | -0.446 | 3.106 | 0.716 | -1.251 |
| H13 | -2.709 | -0.863 | -0.631 | 1.663 | 1.925 | 0.503 |
| H14 | -2.516 | 1.894 | 0.164 | -0.110 | 2.122 | 0.114 |
| H15 | 0.309 | 1.109 | -0.504 | -2.007 | 0.247 | 1.048 |
| H16 | -0.059 | -0.359 | -1.891 | -1.102 | -0.906 | 0.027 |
| H17 | -2.745 | -1.066 | -1.267 | -2.932 | -2.317 | 1.753 |
| H18 | 0.811 | -0.542 | 0.018 | -0.891 | -2.811 | 2.306 |
| H19 | -0.146 | 0.840 | 1.242 | -2.052 | -1.222 | 3.424 |

## CS[C@H](N[Si](C)(C)C)C(=O)O

Energy above the relaxed shape: 0.500 eV

| atom | Fx (eV/Å) | Fy (eV/Å) | Fz (eV/Å) | x (Å) | y (Å) | z (Å) |
| --- | --- | --- | --- | --- | --- | --- |
| C1 | 0.159 | -0.066 | -1.567 | -2.345 | -0.369 | -2.438 |
| S2 | 0.041 | 0.432 | 0.138 | -1.156 | 0.749 | -1.707 |
| C3 | 0.653 | 0.202 | -1.453 | 0.188 | -0.415 | -1.178 |
| N4 | 0.113 | 0.431 | 1.432 | 1.002 | 0.104 | -0.163 |
| Si5 | -0.078 | 0.140 | -1.434 | 0.471 | 0.424 | 1.508 |
| C6 | 0.092 | -1.778 | -1.207 | -0.266 | 2.152 | 1.709 |
| C7 | 0.011 | -1.826 | -1.058 | 1.998 | 0.311 | 2.550 |
| C8 | 1.701 | 1.096 | 3.108 | -0.802 | -0.906 | 1.853 |
| C9 | 2.456 | 1.800 | 1.019 | 1.041 | -0.715 | -2.434 |
| O10 | -2.549 | -1.135 | 0.330 | 2.161 | -0.214 | -2.641 |
| O11 | 0.608 | -0.748 | -1.948 | 0.449 | -1.563 | -3.244 |
| H12 | 0.211 | 0.140 | 0.082 | -3.267 | 0.178 | -2.644 |
| H13 | -0.068 | -0.634 | 0.502 | -2.592 | -1.164 | -1.771 |
| H14 | -0.319 | 0.313 | 0.909 | -1.973 | -0.785 | -3.409 |
| H15 | -0.284 | -0.597 | 0.330 | -0.325 | -1.317 | -0.910 |
| H16 | -0.242 | -0.152 | -0.222 | 1.848 | 0.554 | -0.493 |
| H17 | -0.243 | 0.110 | -0.124 | -1.149 | 2.230 | 1.090 |
| H18 | 0.487 | 0.782 | 0.017 | 0.463 | 2.847 | 1.363 |
| H19 | -0.270 | 0.586 | 1.391 | -0.528 | 2.262 | 2.719 |
| H20 | -0.317 | 0.250 | 1.588 | 1.780 | 0.524 | 3.551 |
| H21 | 0.629 | 0.776 | -0.455 | 2.778 | 0.964 | 2.248 |
| H22 | -0.324 | 0.599 | 0.140 | 2.421 | -0.717 | 2.484 |
| H23 | 0.115 | -0.691 | -0.078 | -0.348 | -1.872 | 1.791 |
| H24 | -1.972 | 0.107 | -1.535 | -1.633 | -0.817 | 1.259 |
| H25 | 0.321 | -0.369 | -1.221 | -1.139 | -0.739 | 2.930 |
| H26 | -0.930 | 0.231 | 1.315 | 1.050 | -1.678 | -4.041 |